Calculated bond dissociation enthalpies of CN(CC(F)F)C(=O)Cc1ccc(N)cc1 (isolated molecules, 298.15 K, ±0.6 kcal/mol)

| bond | radicals formed | bond dissociation enthalpy (kcal/mol) |
| --- | --- | --- |
| C-F | CN(C[CH]F)C(=O)Cc1ccc(N)cc1 + [F] | 121.5 |
| C-H | CN(CC(F)F)C(=O)Cc1c[c]c(N)cc1 + [H] | 113.2 |
| C-H | CN(CC(F)F)C(=O)Cc1[c]cc(N)cc1 + [H] | 112.3 |
| C-N | CN(CC(F)F)C(=O)Cc1cc[c]cc1 + [NH2] | 104.4 |
| C-H | CN(C[C](F)F)C(=O)Cc1ccc(N)cc1 + [H] | 103.0 |
| C-C | [CH2]C(=O)N(C)CC(F)F + Nc1cc[c]cc1 | 100.7 |
| C-H | CN([CH]C(F)F)C(=O)Cc1ccc(N)cc1 + [H] | 96.5 |
| C-H | [CH2]N(CC(F)F)C(=O)Cc1ccc(N)cc1 + [H] | 93.4 |
| C-N | C[N]CC(F)F + Nc1ccc(C[C]=O)cc1 | 91.8 |
| C-N | C[N]C(=O)Cc1ccc(N)cc1 + [CH2]C(F)F | 91.3 |
| N-H | CN(CC(F)F)C(=O)Cc1ccc([NH])cc1 + [H] | 90.8 |
| C-N | [CH3] + Nc1ccc(CC(=O)[N]CC(F)F)cc1 | 89.5 |
| C-C | [CH2]N(C)C(=O)Cc1ccc(N)cc1 + F[CH]F | 87.9 |
| C-H | CN(CC(F)F)C(=O)[CH]c1ccc(N)cc1 + [H] | 83.8 |
| C-C | CN([C]=O)CC(F)F + [CH2]c1ccc(N)cc1 | 74.1 |